Calculated torsional profiles (gas phase, the rest relaxed at each angle, atoms numbered as in the SMILES, hydrogens last, ±0.4 kJ/mol)

CC#C/C=C/C=C/C=O:

C4-C5-C6-C7 angle (degrees)	energy (kJ/mol)
-150	8
-120	26
-90	32
-60	21
-30	14
0	13
30	14
60	21
90	32
120	26
150	8
180	0

NC(=S)CF:

N1-C2-C4-F5 angle (degrees)	energy (kJ/mol)
-150	27
-120	28
-90	25
-60	16
-30	4
0	0
30	4
60	16
90	25
120	28
150	27
180	26

C[C@@H](N=O)C1CCC1:

C1-C2-C5-C6 angle (degrees)	energy (kJ/mol)
-150	10
-120	17
-90	9
-60	4
-30	13
0	21
30	11
60	7
90	11
120	15
150	5
180	0

CS(=O)(=O)CF:

C1-S2-C5-F6 angle (degrees)	energy (kJ/mol)
-150	19
-120	19
-90	8
-60	0
-30	6
0	13
30	6
60	0
90	8
120	19
150	19
180	16